# Electron affinities of radicals (calculated, gas phase, 298.15 K, ±0.02 eV)

{"radical": "NS(=O)(=O)[C]1CC2CCCCC2CCO1", "anion": "NS(=O)(=O)[C-]1CC2CCCCC2CCO1", "electron_affinity_ev": 1.558}
{"radical": "C=Cc1cccc([N]CC)c1", "anion": "C=Cc1cccc([N-]CC)c1", "electron_affinity_ev": 1.775}
{"radical": "[CH2]C(=O)NCOC(=O)NC", "anion": "[CH2-]C(=O)NCOC(=O)NC", "electron_affinity_ev": 1.794}
{"radical": "O=C([CH]S)Nc1cccc(C2CC2)c1", "anion": "O=C([CH-]S)Nc1cccc(C2CC2)c1", "electron_affinity_ev": 1.954}
{"radical": "CC(=O)Oc1cccc([N]CO)c1", "anion": "CC(=O)Oc1cccc([N-]CO)c1", "electron_affinity_ev": 2.216}
{"radical": "COC=CC(O)[CH]C(C)=O", "anion": "COC=CC(O)[CH-]C(C)=O", "electron_affinity_ev": 2.262}
{"radical": "[CH2]C(=O)Nc1ccnc(C)n1", "anion": "[CH2-]C(=O)Nc1ccnc(C)n1", "electron_affinity_ev": 2.295}
{"radical": "[CH2]C(=O)CC(O)C=COC", "anion": "[CH2-]C(=O)CC(O)C=COC", "electron_affinity_ev": 2.362}
{"radical": "[CH2]C(=O)Oc1cccc(NCO)c1", "anion": "[CH2-]C(=O)Oc1cccc(NCO)c1", "electron_affinity_ev": 2.372}
{"radical": "C=CN1CCOC([S])C1", "anion": "C=CN1CCOC([S-])C1", "electron_affinity_ev": 2.445}
{"radical": "COC=CC([O])CC(C)=O", "anion": "COC=CC([O-])CC(C)=O", "electron_affinity_ev": 2.650}
{"radical": "CC(=O)Oc1cccc(NC[O])c1", "anion": "CC(=O)Oc1cccc(NC[O-])c1", "electron_affinity_ev": 2.731}
{"radical": "O=C(C[S])Nc1cccc(C2CC2)c1", "anion": "O=C(C[S-])Nc1cccc(C2CC2)c1", "electron_affinity_ev": 2.840}
{"radical": "CNC(=O)OC[N]C(C)=O", "anion": "CNC(=O)OC[N-]C(C)=O", "electron_affinity_ev": 2.960}
{"radical": "O=C(CS)[N]c1cccc(C2CC2)c1", "anion": "O=C(CS)[N-]c1cccc(C2CC2)c1", "electron_affinity_ev": 2.976}
{"radical": "C[N]C(=O)OCNC(C)=O", "anion": "C[N-]C(=O)OCNC(C)=O", "electron_affinity_ev": 3.000}
{"radical": "CC(=O)[N]c1ccnc(C)n1", "anion": "CC(=O)[N-]c1ccnc(C)n1", "electron_affinity_ev": 3.253}
{"radical": "[NH]S(=O)(=O)C1CC2CCCCC2CCO1", "anion": "[NH-]S(=O)(=O)C1CC2CCCCC2CCO1", "electron_affinity_ev": 3.323}